Calculated positions (Å), relaxed molecules. Atoms in the order of the SMILES, hydrogens last

atom  x (Å)   y (Å)   z (Å)
C1    3.455   0.567   0.470
C2    2.157   1.324   0.339
C3    1.385   1.470   1.635
Br4   0.816   -0.236  2.369
O5    1.373   0.621   -0.642
C6    0.329   1.289   -1.163
O7    0.087   2.447   -0.937
C8    -0.517  0.372   -2.011
C9    -1.332  -0.514  -1.099
C10   -2.481  -0.017  -0.488
C11   -3.205  -0.794  0.406
C12   -2.769  -2.082  0.688
Cl13  -3.665  -3.059  1.802
C14   -1.627  -2.599  0.092
C15   -0.913  -1.807  -0.799
H16   4.107   1.073   1.181
H17   3.272   -0.445  0.824
H18   3.958   0.521   -0.492
H19   2.332   2.338   -0.031
H20   2.010   1.939   2.390
H21   0.481   2.050   1.489
H22   -1.158  0.993   -2.631
H23   0.130   -0.233  -2.644
H24   -2.811  0.991   -0.706
H25   -4.097  -0.412  0.882
H26   -1.304  -3.602  0.327
H27   -0.012  -2.197  -1.254

Bonds of each atom but hydrogen, with their lengths:
C1: C2 1.508, H16 1.089, H17 1.088, H18 1.087
C2: C1 1.508, C3 1.516, O5 1.439, H19 1.093
C3: C2 1.516, Br4 1.942, H20 1.087, H21 1.084
Br4: C3 1.942
O5: C2 1.439, C6 1.344
C6: O5 1.344, O7 1.204, C8 1.509
O7: C6 1.204
C8: C6 1.509, C9 1.510, H22 1.087, H23 1.089
C9: C8 1.510, C10 1.393, C15 1.392
C10: C9 1.393, C11 1.388, H24 1.083
C11: C10 1.388, C12 1.389, H25 1.081
C12: C11 1.389, Cl13 1.732, C14 1.388
Cl13: C12 1.732
C14: C12 1.388, C15 1.390, H26 1.080
C15: C9 1.392, C14 1.390, H27 1.082

Double bond: C6=O7
Aromatic bonds: C9:C10, C9:C15, C10:C11, C11:C12, C12:C14, C14:C15

C2 [C@H]: H19, C3, O5 anticlockwise seen from C1

SMILES: C[C@H](CBr)OC(=O)Cc1ccc(Cl)cc1


atom  x (Å)   y (Å)   z (Å)
C1    2.124   -0.239  -1.288
C2    1.587   0.344   -0.381
C3    0.885   1.027   0.700
C4    -0.628  1.065   0.525
O5    -1.281  1.968   0.985
C6    -1.287  -0.063  -0.248
C7    -0.965  -1.417  0.323
O8    -0.420  -1.651  1.346
Br9   -1.604  -2.865  -0.822
H10   2.616   -0.751  -2.079
H11   1.226   2.054   0.812
H12   1.076   0.508   1.642
H13   -0.960  -0.049  -1.287
H14   -2.368  0.069   -0.227

Bonds of each atom but hydrogen, with their lengths:
C1: C2 1.205, H10 1.063
C2: C1 1.205, C3 1.459
C3: C2 1.459, C4 1.524, H11 1.088, H12 1.092
C4: C3 1.524, O5 1.206, C6 1.518
O5: C4 1.206
C6: C4 1.518, C7 1.504, H13 1.089, H14 1.089
C7: C6 1.504, O8 1.183, Br9 1.953
O8: C7 1.183
Br9: C7 1.953

Double bonds: C4=O5, C7=O8
Triple bond: C1#C2

SMILES: C#CCC(=O)CC(=O)Br